Cactus cut from germanium, Ge37H40, heated, 1.5 ps at each temperature, calculated:

temperature (K)	bonds left from before heating	pieces	outcome
300	100%	1	holds its shape
700	100%	1	holds its shape
1100	100%	1	holds its shape
1600	100%	1	holds its shape
2200	99%	1	holds its shape